# Deprotonation enthalpies (computed, isolated molecules, 298.15 K, ±0.5 kcal/mol)

## NC(N)C(=O)OCC=O

| ion formed | atom | deprotonation enthalpy (kcal/mol) |
| --- | --- | --- |
| NC(N)C(=O)O[CH-]C=O | C | 352.7 |
| N[C-](N)C(=O)OCC=O | C | 362.4 |
| [NH-]C(N)C(=O)OCC=O | N | 374.0 |

## COCC(C)[N+](=O)[O-]

| ion formed | atom | deprotonation enthalpy (kcal/mol) |
| --- | --- | --- |
| COC[C-](C)[N+](=O)[O-] | C | 351.2 |

## NCCC(N)CCN

| ion formed | atom | deprotonation enthalpy (kcal/mol) |
| --- | --- | --- |
| [NH-]C(CCN)CCN | N | 385.2 |
| [NH-]CCC(N)CCN | N | 388.0 |